Computed reaction enthalpies from bond strengths (isolated molecules, 298.15 K, bond dissociation enthalpies in kJ/mol, ±2 kJ/mol)

CCS(=O)(=O)NCCl + C -> CCl + CCS(=O)(=O)NC; broken Cl-C in CCS(=O)(=O)NCCl 339.6, C-H in C 438.0; formed Cl-C in CCl 349.7, C-H in CCS(=O)(=O)NC 399.0; ΔH 777.6 - 748.7 = 28.9 kJ/mol

CCS(=O)(=O)NCF + ClCl -> CC(Cl)S(=O)(=O)NCF + Cl; broken C-H in CCS(=O)(=O)NCF 419.7, Cl-Cl in ClCl 242.0; formed C-Cl in CC(Cl)S(=O)(=O)NCF 340.6, H-Cl in Cl 431.1; ΔH 661.7 - 771.7 = -110.0 kJ/mol